**Computed enthalpies of homolysis (isolated molecules, 298.15 K, some bonds left out, ±0.5 kcal/mol)**

CC(=O)c1cscc1O:

| bond | radicals formed | enthalpy of homolysis (kcal/mol) |
| --- | --- | --- |
| C-C | [CH3] (methyl radical) + O=[C]c1cscc1O | 88.3 |
| O-H | CC(=O)c1cscc1[O] + [H] (hydrogen atom) | 89.5 |
| C-H | [CH2]C(=O)c1cscc1O + [H] (hydrogen atom) | 96.8 |
| C-C | C[C]=O (acetyl radical) + Oc1[c]csc1 | 107.9 |
| C-H | CC(=O)c1[c]scc1O + [H] (hydrogen atom) | 117.2 |
| C-O | CC(=O)c1[c]csc1 + [OH] (hydroxyl radical) | 117.3 |
| C-H | CC(=O)c1cs[c]c1O + [H] (hydrogen atom) | 120.1 |

CN(C=CCC(=O)O)CC(=O)O:

| bond | radicals formed | enthalpy of homolysis (kcal/mol) |
| --- | --- | --- |
| C-N | C[N]C=CCC(=O)O + [CH2]C(=O)O | 61.3 |
| C-N | [CH3] (methyl radical) + O=C(O)CC=C[N]CC(=O)O | 70.0 |
| C-H | CN(C=C[CH]C(=O)O)CC(=O)O + [H] (hydrogen atom) | 76.3 |
| C-C | [CH2]C=CN(C)CC(=O)O + O=[C]O | 76.5 |
| C-H | CN([CH]C(=O)O)C=CCC(=O)O + [H] (hydrogen atom) | 80.3 |
| C-C | [CH2]N(C)C=CCC(=O)O + O=[C]O | 81.9 |
| C-H | [CH2]N(C=CCC(=O)O)CC(=O)O + [H] (hydrogen atom) | 92.9 |
| C-N | C[N]CC(=O)O + [CH]=CCC(=O)O | 95.0 |
| C-C | [CH]=CN(C)CC(=O)O + [CH2]C(=O)O | 97.5 |
| C-H | CN([C]=CCC(=O)O)CC(=O)O + [H] (hydrogen atom) | 107.2 |
| C-O | CN(C=CCC(=O)O)C[C]=O + [OH] (hydroxyl radical) | 107.6 |
| O-H | CN(C=CCC([O])=O)CC(=O)O + [H] (hydrogen atom) | 108.3 |
| C-O | CN(C=CC[C]=O)CC(=O)O + [OH] (hydroxyl radical) | 108.7 |
| C-H | CN(C=[C]CC(=O)O)CC(=O)O + [H] (hydrogen atom) | 111.1 |

COc1cccn1CO:

| bond | radicals formed | enthalpy of homolysis (kcal/mol) |
| --- | --- | --- |
| C-O | [CH3] (methyl radical) + [O]c1cccn1CO | 44.8 |
| C-N | COC1=CC=C[N]1 + [CH2]O | 66.7 |
| C-O | [CH2]n1cccc1OC + [OH] (hydroxyl radical) | 90.8 |
| C-H | COc1cccn1[CH]O + [H] (hydrogen atom) | 94.1 |
| C-H | [CH2]Oc1cccn1CO + [H] (hydrogen atom) | 98.5 |
| O-H | COc1cccn1C[O] + [H] (hydrogen atom) | 106.9 |
| C-O | C[O] (methoxy radical) + OCn1[c]ccc1 | 107.8 |
| C-H | COc1c[c]cn1CO + [H] (hydrogen atom) | 119.2 |
| C-H | COc1[c]ccn1CO + [H] (hydrogen atom) | 120.0 |
| C-H | COc1cc[c]n1CO + [H] (hydrogen atom) | 120.3 |

CCC(O)(CC(=O)O)OC:

| bond | radicals formed | enthalpy of homolysis (kcal/mol) |
| --- | --- | --- |
| C-O | CCC([O])(O)CC(=O)O + [CH3] (methyl radical) | 85.5 |
| C-C | CC[C](O)OC + [CH2]C(=O)O | 86.2 |
| C-C | [CH2]C (ethyl radical) + CO[C](O)CC(=O)O | 88.9 |
| C-O | CC[C](O)CC(=O)O + C[O] (methoxy radical) | 89.2 |
| C-C | [CH3] (methyl radical) + [CH2]C(O)(CC(=O)O)OC | 91.0 |
| C-C | [CH2]C(O)(CC)OC + O=[C]O | 95.9 |
| C-H | [CH2]OC(O)(CC)CC(=O)O + [H] (hydrogen atom) | 96.4 |
| C-H | CCC(O)([CH]C(=O)O)OC + [H] (hydrogen atom) | 98.0 |
| C-H | C[CH]C(O)(CC(=O)O)OC + [H] (hydrogen atom) | 99.3 |
| C-H | [CH2]CC(O)(CC(=O)O)OC + [H] (hydrogen atom) | 100.8 |
| C-O | CC[C](CC(=O)O)OC + [OH] (hydroxyl radical) | 102.6 |
| O-H | CCC([O])(CC(=O)O)OC + [H] (hydrogen atom) | 109.9 |
| C-O | CCC(O)(C[C]=O)OC + [OH] (hydroxyl radical) | 110.8 |
| O-H | CCC(O)(CC([O])=O)OC + [H] (hydrogen atom) | 111.3 |